Reaction enthalpies from bond strengths, calculated (gas phase, 298.15 K, bond dissociation enthalpies in kJ/mol, machine-learned potential, ±3 kJ/mol)

CN(C)c1cccc(OCC=O)c1 + O -> O=CO + COc1cccc(N(C)C)c1: ΔH -35.9 kJ/mol
  broken: C-C in CN(C)c1cccc(OCC=O)c1 331.7, O-H in O 496.4
  formed: C-O in O=CO 456.8, C-H in COc1cccc(N(C)C)c1 407.2

CN(C)c1cccc(OCCc2ccccc2)c1 + O -> OCc1ccccc1 + COc1cccc(N(C)C)c1: ΔH 66.8 kJ/mol
  broken: C-C in CN(C)c1cccc(OCCc2ccccc2)c1 317.8, O-H in O 496.4
  formed: C-O in OCc1ccccc1 340.2, C-H in COc1cccc(N(C)C)c1 407.2

COC(=O)COc1cccc(F)c1 + ClCl -> Cl + COC(=O)C(Cl)Oc1cccc(F)c1: ΔH -113.6 kJ/mol
  broken: H-C in COC(=O)COc1cccc(F)c1 376.2, Cl-Cl in ClCl 242.0
  formed: H-Cl in Cl 431.1, C-Cl in COC(=O)C(Cl)Oc1cccc(F)c1 300.7